Isomers of C9H17NO2, computed (isolated molecules, 298.15 K, machine-learned potential, ±0.9 kJ/mol):

isomer	ΔH relative to the lowest isomer listed (kJ/mol)
CC(C)[C@@H]1CCC[C@@H]([N+](=O)[O-])C1	3
CC(C)[C@@H]1CCC[C@H]([N+](=O)[O-])C1	0